Computed reaction energies (gas phase, 298.15 K, from a machine-learned potential, ±0.6 kcal/mol):

reaction: reaction enthalpy (kcal/mol)
CC(C)(C)N1CCN=N1 + ClCl → CC(C)(C)N1CC(Cl)N=N1 + Cl: -29.1
CC(C)(C)N1CCN=N1 + ClCl → CC(C)(CCl)N1CCN=N1 + Cl: -27.9
CC(C)(C)N1CCN=N1 + C → CC + CC(C)N1CCN=N1: 5.4
CC(C)C1CN=NN1 + ClCl → CC(C)C1(Cl)CN=NN1 + Cl: -34.0
CC(C)C1CN=NN1 + ClCl → CC(CCl)C1CN=NN1 + Cl: -28.7
CC(C)C1CN=NN1 + C → CC + CCC1CN=NN1: 4.1
CC1CN=NN1 + ClCl → CC1(Cl)CN=NN1 + Cl: -33.4
CC1CN=NN1 + ClCl → ClCC1CN=NN1 + Cl: -28.1
CN(C)N1CCN=N1 + ClCl → CN(C)N1CC(Cl)N=N1 + Cl: -28.2
CN(C)N1CCN=N1 + ClCl → CN(CCl)N1CCN=N1 + Cl: -31.0
COC(=O)N1CCN=N1 + ClCl → COC(=O)N1N=NCC1Cl + Cl: -29.7
COC(=O)N1CCN=N1 + ClCl → COC(=O)N1CC(Cl)N=N1 + Cl: -27.5
COC(=O)N1CCN=N1 + O → CO + O=C(O)N1CCN=N1: 4.1
COCC1CN=NN1 + C → CC1CN=NN1 + COC: 6.1
COCC1CN=NN1 + ClCl → COCC1NN=NC1Cl + Cl: -27.9
COCC1CN=NN1 + ClCl → ClCOCC1CN=NN1 + Cl: -31.7
CP(C)C1CN=NN1 + ClCl → CP(CCl)C1CN=NN1 + Cl: -27.2
CP(C)C1CN=NN1 + ClCl → CP(C)C1NN=NC1Cl + Cl: -28.9
CP(C)N1CCN=N1 + ClCl → CP(CCl)N1CCN=N1 + Cl: -26.2
CP(C)N1CCN=N1 + ClCl → CP(C)N1CC(Cl)N=N1 + Cl: -29.1